**Conformers of NCc1cccc2ccc(F)cc12 (computed, gas phase, atoms numbered as in the SMILES, hydrogens last, from a machine-learned potential, ±0.1 kcal/mol)**

conformer: shape | relative energy (kcal/mol)
- 1: H14-N1-C2-C3 -59°; N1-C2-C3-C4 113° | 0.00
- 2: H14-N1-C2-C3 -59°; N1-C2-C3-C4 0° | 0.46
- 3: H14-N1-C2-C3 -171°; N1-C2-C3-C4 6° | 0.47
- 4: H14-N1-C2-C3 -55°; N1-C2-C3-C4 -99° | 1.09